Conformers, calculated (isolated molecules, atoms numbered as in the SMILES, hydrogens last, machine-learned potential, ±0.1 kcal/mol)

**C=CCO/C=C/OC**

{"conformer": "1", "shape": "C1-C2-C3-O4 0°; C2-C3-O4-C5 -180°; C3-O4-C5-C6 0°; C5-C6-O7-C8 0°", "energy_above_the_lowest_kcal_per_mol": 0.00}
{"conformer": "2", "shape": "C1-C2-C3-O4 -125°; C2-C3-O4-C5 -178°; C3-O4-C5-C6 0°; C5-C6-O7-C8 1°", "energy_above_the_lowest_kcal_per_mol": 0.12}
{"conformer": "3", "shape": "C1-C2-C3-O4 1°; C2-C3-O4-C5 -176°; C3-O4-C5-C6 -131°; C5-C6-O7-C8 -2°", "energy_above_the_lowest_kcal_per_mol": 0.59}
{"conformer": "4", "shape": "C1-C2-C3-O4 -6°; C2-C3-O4-C5 -80°; C3-O4-C5-C6 -149°; C5-C6-O7-C8 -3°", "energy_above_the_lowest_kcal_per_mol": 0.75}
{"conformer": "5", "shape": "C1-C2-C3-O4 139°; C2-C3-O4-C5 -75°; C3-O4-C5-C6 1°; C5-C6-O7-C8 0°", "energy_above_the_lowest_kcal_per_mol": 0.81}

**C=CCO/C=C\OC**

{"conformer": "1", "shape": "C1-C2-C3-O4 -6°; C2-C3-O4-C5 -75°; C3-O4-C5-C6 -5°; C5-C6-O7-C8 140°", "energy_above_the_lowest_kcal_per_mol": 0.00}
{"conformer": "2", "shape": "C1-C2-C3-O4 1°; C2-C3-O4-C5 -176°; C3-O4-C5-C6 -146°; C5-C6-O7-C8 14°", "energy_above_the_lowest_kcal_per_mol": 0.20}
{"conformer": "3", "shape": "C1-C2-C3-O4 -126°; C2-C3-O4-C5 -171°; C3-O4-C5-C6 -146°; C5-C6-O7-C8 13°", "energy_above_the_lowest_kcal_per_mol": 0.43}
{"conformer": "4", "shape": "C1-C2-C3-O4 0°; C2-C3-O4-C5 178°; C3-O4-C5-C6 161°; C5-C6-O7-C8 -160°", "energy_above_the_lowest_kcal_per_mol": 0.56}
{"conformer": "5", "shape": "C1-C2-C3-O4 -125°; C2-C3-O4-C5 -175°; C3-O4-C5-C6 -2°; C5-C6-O7-C8 -151°", "energy_above_the_lowest_kcal_per_mol": 0.66}

**C=CCO/C=C/S**

{"conformer": "1", "shape": "C1-C2-C3-O4 125°; C2-C3-O4-C5 178°; C3-O4-C5-C6 1°; C5-C6-S7-H15 -114°", "energy_above_the_lowest_kcal_per_mol": 0.00}
{"conformer": "2", "shape": "C1-C2-C3-O4 0°; C2-C3-O4-C5 180°; C3-O4-C5-C6 0°; C5-C6-S7-H15 -1°", "energy_above_the_lowest_kcal_per_mol": 1.93}
{"conformer": "3", "shape": "C1-C2-C3-O4 125°; C2-C3-O4-C5 178°; C3-O4-C5-C6 1°; C5-C6-S7-H15 0°", "energy_above_the_lowest_kcal_per_mol": 1.98}
{"conformer": "4", "shape": "C1-C2-C3-O4 0°; C2-C3-O4-C5 180°; C3-O4-C5-C6 0°; C5-C6-S7-H15 179°", "energy_above_the_lowest_kcal_per_mol": 2.36}
{"conformer": "5", "shape": "C1-C2-C3-O4 -2°; C2-C3-O4-C5 -82°; C3-O4-C5-C6 8°; C5-C6-S7-H15 0°", "energy_above_the_lowest_kcal_per_mol": 2.51}

**C=CCO/C=C\S**

{"conformer": "1", "shape": "C1-C2-C3-O4 3°; C2-C3-O4-C5 78°; C3-O4-C5-C6 -161°; C5-C6-S7-H15 -2°", "energy_above_the_lowest_kcal_per_mol": 0.00}
{"conformer": "2", "shape": "C1-C2-C3-O4 125°; C2-C3-O4-C5 -68°; C3-O4-C5-C6 -172°; C5-C6-S7-H15 0°", "energy_above_the_lowest_kcal_per_mol": 0.33}
{"conformer": "3", "shape": "C1-C2-C3-O4 3°; C2-C3-O4-C5 -175°; C3-O4-C5-C6 -164°; C5-C6-S7-H15 3°", "energy_above_the_lowest_kcal_per_mol": 0.75}
{"conformer": "4", "shape": "C1-C2-C3-O4 -124°; C2-C3-O4-C5 -172°; C3-O4-C5-C6 -166°; C5-C6-S7-H15 1°", "energy_above_the_lowest_kcal_per_mol": 0.79}

**C=CCO/C=C\[S@](C)=O**

{"conformer": "1", "shape": "C1-C2-C3-O4 4°; C2-C3-O4-C5 79°; C3-O4-C5-C6 -160°; C5-C6-S7-C8 -81°", "energy_above_the_lowest_kcal_per_mol": 0.00}
{"conformer": "2", "shape": "C1-C2-C3-O4 -124°; C2-C3-O4-C5 70°; C3-O4-C5-C6 -164°; C5-C6-S7-C8 -80°", "energy_above_the_lowest_kcal_per_mol": 0.23}
{"conformer": "3", "shape": "C1-C2-C3-O4 -1°; C2-C3-O4-C5 -79°; C3-O4-C5-C6 -179°; C5-C6-S7-C8 -76°", "energy_above_the_lowest_kcal_per_mol": 0.33}
{"conformer": "4", "shape": "C1-C2-C3-O4 -3°; C2-C3-O4-C5 -177°; C3-O4-C5-C6 -167°; C5-C6-S7-C8 -79°", "energy_above_the_lowest_kcal_per_mol": 0.77}
{"conformer": "5", "shape": "C1-C2-C3-O4 126°; C2-C3-O4-C5 180°; C3-O4-C5-C6 -164°; C5-C6-S7-C8 -81°", "energy_above_the_lowest_kcal_per_mol": 0.94}